Isomers of C12H15F3, calculated (gas phase, 298.15 K, ±0.03 eV):

| isomer | ΔH relative to the lowest isomer listed (eV) |
| --- | --- |
| CC(C)(C)c1ccccc1CC(F)(F)F | 0.000 |
| Cc1c(C(C)(C)C)cccc1C(F)(F)F | 0.090 |
| CCc1cccc(C(C)C)c1C(F)(F)F | 0.083 |